# Geometry (calculated, isolated molecules, Å, at the energy minimum)

24
C8H7ClN6OS
N 2.0301 1.4205 0.6765
Cl -3.0752 -0.6442 -1.8671
O 1.9232 1.9107 -0.6258
N -2.7937 1.6927 -0.8401
H 2.8261 2.1710 -0.8247
C -1.0481 2.4125 0.4480
C -0.3956 1.1747 0.4089
H 0.9175 0.6585 2.1387
H -1.2241 -1.9104 -0.6815
H 0.9326 -2.2155 -1.8794
N -2.2042 2.6653 -0.1442
C 0.8960 1.0454 1.1277
H -0.0276 -0.9066 -2.5894
H -0.6120 3.2428 0.9864
N 1.5066 -2.2166 0.7511
C 0.5291 -1.2204 -1.7085
C -1.0021 0.1486 -0.2962
H 1.3561 -0.5301 -1.5531
C 0.2862 -1.7193 0.7429
S 1.8148 -2.6270 2.2826
C -0.3988 -1.2219 -0.4940
N -0.3752 -1.6852 1.9461
N 0.3537 -2.1559 2.9044
C -2.2152 0.5105 -0.9093

Structure: C[C@@H](c1nnsn1)c1c(/C=N\O)cnnc1Cl

30
C7H15N3O2S2Si
H -2.5800 -2.8169 0.2468
H 2.0874 4.3598 1.0039
H 0.4330 -3.8205 0.4480
H 0.2010 0.4618 -3.0684
Si -0.4707 -1.5418 0.1274
H -2.1763 -2.4595 -1.4316
C 0.7457 -2.9363 -0.1096
N 2.2633 3.5032 1.5094
H 1.8195 3.4826 2.4165
C 0.2315 2.2012 0.2780
O 2.2103 1.0484 1.4652
H -1.3137 -0.3091 -2.5924
H -2.8603 -1.1987 -0.4033
S -2.0121 2.9253 0.1204
H -1.2580 -0.2210 2.0698
C 0.1097 -0.0887 -0.9657
N -1.7424 1.4977 -0.6088
O 2.6343 2.3319 -0.6192
H 0.8313 -3.2206 -1.1593
H 0.1498 -1.2773 -2.7835
N -0.5054 3.2220 0.6639
C -0.2358 -0.3166 -2.4426
C -2.1801 -2.0514 -0.4203
S 1.9688 2.1761 0.6290
H -0.7698 -1.8410 2.5578
C -0.4617 1.1874 -0.4587
C -0.5101 -1.0008 1.9115
H 1.1954 -0.0357 -0.8561
H 1.7368 -2.6498 0.2448
H 0.4584 -0.6119 2.2269

Structure: C[C@@H](c1nsnc1S(N)(=O)=O)[Si](C)(C)C